# Conformers, calculated (isolated molecules, atoms numbered as in the SMILES, hydrogens last, ±0.1 kcal/mol)

## O=C1OC[C@@H](B(O)O)[C@@H]1C1CCC1

conformer  shape                                                                        ΔE (kcal/mol)
1          C4-C5-B6-O7 -117°; C5-B6-O7-H17 -2°; C5-B6-O8-H18 -179°; C5-C9-C10-C11 53°   0.00
2          C4-C5-B6-O7 -148°; C5-B6-O7-H17 3°; C5-B6-O8-H18 177°; C5-C9-C10-C11 -71°    0.05
3          C4-C5-B6-O7 35°; C5-B6-O7-H17 0°; C5-B6-O8-H18 -177°; C5-C9-C10-C11 -42°     0.49
4          C4-C5-B6-O7 159°; C5-B6-O7-H17 -3°; C5-B6-O8-H18 -178°; C5-C9-C10-C11 -175°  0.67

## O=C1OC[C@@H](B(O)O)[C@H]1C1CCC1

conformer  shape                                                                      ΔE (kcal/mol)
1          C4-C5-B6-O7 -167°; C5-B6-O7-H17 2°; C5-B6-O8-H18 180°; C5-C9-C10-C11 176°  0.00
2          C4-C5-B6-O7 19°; C5-B6-O7-H17 180°; C5-B6-O8-H18 0°; C5-C9-C10-C11 -79°    0.01
3          C4-C5-B6-O7 21°; C5-B6-O7-H17 0°; C5-B6-O8-H18 -178°; C5-C9-C10-C11 -79°   1.06

## N#CCCCCC(N)=O

conformer  shape                                                                                         ΔE (kcal/mol)
1          C2-C3-C4-C5 74°; C3-C4-C5-C6 -69°; C4-C5-C6-C7 -62°; C5-C6-C7-N8 130°; C6-C7-N8-H18 -175°     0.00
2          C2-C3-C4-C5 -78°; C3-C4-C5-C6 60°; C4-C5-C6-C7 -84°; C5-C6-C7-N8 167°; C6-C7-N8-H18 -170°     0.88
3          C2-C3-C4-C5 62°; C3-C4-C5-C6 179°; C4-C5-C6-C7 -68°; C5-C6-C7-N8 162°; C6-C7-N8-H18 172°      1.00
4          C2-C3-C4-C5 -53°; C3-C4-C5-C6 -53°; C4-C5-C6-C7 -60°; C5-C6-C7-N8 155°; C6-C7-N8-H18 169°     1.48
5          C2-C3-C4-C5 -178°; C3-C4-C5-C6 -175°; C4-C5-C6-C7 69°; C5-C6-C7-N8 -158°; C6-C7-N8-H18 -174°  1.66

## OC[C@@H](Cc1ccc(F)cc1)c1ccncc1

conformer  shape                                                                                          ΔE (kcal/mol)
1          H18-O1-C2-C3 61°; O1-C2-C3-C4 177°; C2-C3-C4-C5 -174°; C3-C4-C5-C6 84°; C2-C3-C12-C13 -55°     0.00
2          H18-O1-C2-C3 -69°; O1-C2-C3-C4 -59°; C2-C3-C4-C5 -65°; C3-C4-C5-C6 97°; C2-C3-C12-C13 90°      0.05
3          H18-O1-C2-C3 175°; O1-C2-C3-C4 59°; C2-C3-C4-C5 61°; C3-C4-C5-C6 90°; C2-C3-C12-C13 -39°       0.41
4          H18-O1-C2-C3 -75°; O1-C2-C3-C4 -62°; C2-C3-C4-C5 -173°; C3-C4-C5-C6 -102°; C2-C3-C12-C13 -75°  0.73
5          H18-O1-C2-C3 61°; O1-C2-C3-C4 177°; C2-C3-C4-C5 -61°; C3-C4-C5-C6 -73°; C2-C3-C12-C13 118°     0.84